Deprotonation enthalpies (computed, isolated molecules, 298.15 K, ±0.5 kcal/mol):

CC(=O)Oc1ccc2ccc(C(C)C)cc2n1:

ion formed                         atom  deprotonation enthalpy (kcal/mol)
[CH2-]C(=O)Oc1ccc2ccc(C(C)C)cc2n1  C     357.3

CSC1CCCC(OC(C)=O)N1:

ion formed                atom  deprotonation enthalpy (kcal/mol)
[CH2-]C(=O)OC1CCCC(SC)N1  C     365.2

C#CC(C)CCC(C)(C)C:

ion formed            atom  deprotonation enthalpy (kcal/mol)
[C-]#CC(C)CCC(C)(C)C  C     378.4

CS(=O)(=O)c1ccc(C(N)=O)o1:

ion formed                      atom  deprotonation enthalpy (kcal/mol)
CS(=O)(=O)c1ccc(C([NH-])=O)o1   N     346.2
[CH2-]S(=O)(=O)c1ccc(C(N)=O)o1  C     353.4

NNc1c(F)c(Cl)cc(C#Cc2ccccc2)c1OC(F)(F)F:

ion formed                                   atom  deprotonation enthalpy (kcal/mol)
N[N-]c1c(F)c(Cl)cc(C#Cc2ccccc2)c1OC(F)(F)F   N     345.4
[NH-]Nc1c(F)c(Cl)cc(C#Cc2ccccc2)c1OC(F)(F)F  N     367.7

CC(=O)Oc1ncccc1[N+](=O)[O-]:

ion formed                        atom  deprotonation enthalpy (kcal/mol)
[CH2-]C(=O)Oc1ncccc1[N+](=O)[O-]  C     354.3

CP(C)C1COC1=O:

ion formed        atom  deprotonation enthalpy (kcal/mol)
CP(C)[C-]1COC1=O  C     356.8

C#CCC=C(C)O:

ion formed      atom  deprotonation enthalpy (kcal/mol)
C#CCC=C(C)[O-]  O     352.1
[C-]#CCC=C(C)O  C     368.3

O=C(Cc1cccs1)C(=O)CC(F)(F)F:

ion formed                       atom  deprotonation enthalpy (kcal/mol)
O=C([CH-]c1cccs1)C(=O)CC(F)(F)F  C     327.8
O=C([CH-]C(F)(F)F)C(=O)Cc1cccs1  C     333.9